**Conformers of C=C(C)[C@H]1C(=O)NC(=O)[C@H]1OC(F)(F)F, computed (gas phase, atoms numbered as in the SMILES, hydrogens last, machine-learned potential, ±0.004 eV)**

| conformer | shape | energy above the lowest (eV) |
| --- | --- | --- |
| 1 | C1-C2-C4-C5 127°; C8-C10-O11-C12 -145°; C10-O11-C12-F13 -174° | 0.000 |
| 2 | C1-C2-C4-C5 -88°; C8-C10-O11-C12 -156°; C10-O11-C12-F13 -56° | 0.054 |
| 3 | C1-C2-C4-C5 -14°; C8-C10-O11-C12 -103°; C10-O11-C12-F13 -179° | 0.108 |